A distorted molecule, calculated positions (pm), relaxed positions (pm), forces (nN, ±0.014) and work on the way back, half of force times distance (zJ). Atoms in the order of the SMILES, hydrogens last

**O/N=C(/Cc1ccc(Cl)cc1)c1ccc(Cl)cc1**

29
positions, relaxed positions, forces, work
O -244.4 -251.5 29.7 -251.2 -252.6 16.3 -3.149 -0.365 0.741 6
N -118.6 -258.6 -16.2 -115.2 -265.2 -16.0 4.395 -2.940 -0.209 17
C -57.3 -150.1 -52.6 -64.4 -155.2 -57.8 -5.251 -4.820 0.750 29
C 80.4 -168.4 -100.8 82.2 -160.4 -92.1 1.348 3.424 2.675 27
C 163.9 -95.7 7.7 162.2 -77.3 5.1 2.034 14.625 -6.566 141
C 198.9 -103.6 135.6 191.8 -127.8 131.7 -10.285 -22.836 -6.786 326
C 252.2 -56.2 238.4 261.0 -51.5 224.8 4.875 10.359 3.696 21
C 285.5 70.1 201.6 300.3 77.3 190.7 3.704 7.441 -1.602 63
Cl 383.2 177.0 307.5 386.3 173.5 306.2 -0.824 -1.005 -0.081 1
C 267.5 132.6 70.9 271.8 130.1 65.6 -4.089 -7.743 0.380 0
C 196.9 57.5 -27.6 202.8 52.1 -26.5 0.470 -4.086 2.209 14
C -138.7 -33.6 -61.6 -134.9 -25.4 -69.2 -0.160 8.549 -2.624 45
C -132.5 43.8 -177.7 -127.2 47.3 -188.0 2.833 -0.888 -5.427 34
C -184.4 176.1 -198.0 -188.4 171.5 -199.8 -1.198 0.276 -1.223 3
C -257.3 224.4 -91.0 -256.2 223.7 -90.6 1.017 0.929 1.829 1
Cl -340.4 381.6 -89.8 -331.8 378.7 -103.8 0.940 -1.553 -0.438 9
C -255.6 153.5 37.1 -264.4 153.6 29.0 -5.587 11.330 -5.624 48
C -208.0 38.6 42.4 -204.2 28.9 39.0 6.164 -17.230 3.773 89
H -274.7 -345.0 45.0 -273.8 -342.6 40.7 1.498 2.326 -0.574 5
H 92.1 -134.0 -204.8 97.6 -123.1 -193.4 0.638 0.742 1.141 12
H 116.2 -264.6 -96.4 113.9 -264.5 -88.9 -0.145 -4.249 -0.062 0
H 159.1 -226.9 150.3 159.9 -227.8 157.8 1.677 3.965 0.890 2
H 283.6 -85.5 329.9 284.5 -90.7 322.6 0.417 -2.798 4.000 -7
H 294.8 227.9 46.9 303.1 230.6 41.1 1.376 3.784 -0.017 11
H 168.7 99.2 -124.5 179.9 93.1 -123.9 0.448 -0.008 0.426 3
H -78.1 1.8 -275.8 -74.1 6.6 -273.0 -1.721 1.231 3.829 5
H -175.2 233.6 -300.1 -183.5 227.3 -292.1 -0.339 -2.198 3.642 23
H -320.0 194.5 108.3 -317.4 196.3 112.8 -0.772 0.904 2.186 5
H -215.0 -34.0 130.3 -210.6 -26.5 131.4 -0.311 2.836 -0.934 9

Sum of the work: 939 zJ. Energy above the relaxed shape: 1011 zJ